Calculated isomers (isolated molecules, 298.15 K)

C11H20OSi (±0.02 eV):

isomer: relative enthalpy (eV)
- C[Si](C)(C)CC(=O)/C=C/C1CCC1: 0.000
- C[Si](C)(C)/C=C/C=C/C=C\CCO: 0.333
- C=C(C)C(=C)CO/C=C/[Si](C)(C)C: 0.666
- C=C(CO/C=C\C1CC1)[Si](C)(C)C: 1.271

C10H10OS (±0.01 eV):

- CC(=O)/C=C/C=C/c1cccs1: 0.000
- CC(=O)/C=C\C=C\c1cccs1: 0.071
- CC(=O)/C=C/C=C\c1cccs1: 0.130
- CC(=O)/C=C\C=C/c1cccs1: 0.221

C9H11NS (±0.02 eV):

- c1cnc2c(c1)SCCCC2: 0.000
- c1ccc2c(c1)CCNCS2: 0.111
- c1cncc(SC2CCC2)c1: 1.019
- c1ccc(SC[C@H]2CN2)cc1: 1.223
- c1cc2c(s1)[C@H]1NCCC[C@@H]21: 1.726

C15H17F3N2O2 (±0.04 eV):

- O=C(Cc1ccncc1)[C@H]1C[C@H](OC(F)(F)F)[C@H]2CNC[C@H]21: 0.000
- NCc1ccc(C(F)(F)F)c(C(=O)O[C@H]2[C@@H]3CCCN[C@@H]32)c1: 0.791

C7H7NO2 (±0.009 eV):

- O/N=C\Oc1ccccc1: 0.000
- O/N=C/Oc1ccccc1: 0.049

C9H16 (±0.008 eV):

- C=C(C)[C@H]1CC[C@@H]1CC: 0.000
- C=C(C)[C@H]1CC[C@H]1CC: 0.053

C16H14OS (±0.012 eV):

- C=C/C=C(\Cc1ccccc1)C(=O)c1cccs1: 0.000
- C=C/C=C(/Cc1ccccc1)C(=O)c1cccs1: 0.023

C7H13NO3S (±0.01 eV):

- CS(=O)(=O)[C@H]1CC[C@@H](C(N)=O)C1: 0.000
- CS(=O)(=O)[C@H]1CC[C@H](C(N)=O)C1: 0.028